**Acidities, computed (isolated molecules, 298.15 K, machine-learned potential, ±0.5 kcal/mol)**

CSCC(=O)C=CCF:

| ion formed | atom | deprotonation enthalpy (kcal/mol) |
| --- | --- | --- |
| CS[CH-]C(=O)C=CCF | C | 348.7 |

COC(=O)COC(=O)C(C)O:

| ion formed | atom | deprotonation enthalpy (kcal/mol) |
| --- | --- | --- |
| COC(=O)[CH-]OC(=O)C(C)O | C | 360.9 |
| COC(=O)COC(=O)[C-](C)O | C | 365.8 |
| COC(=O)COC(=O)C(C)[O-] | O | 367.1 |

CC(C)CS(=O)(=O)NCF:

| ion formed | atom | deprotonation enthalpy (kcal/mol) |
| --- | --- | --- |
| CC(C)CS(=O)(=O)[N-]CF | N | 337.2 |
| CC(C)[CH-]S(=O)(=O)NCF | C | 364.9 |